Conformers (calculated, gas phase, atoms numbered as in the SMILES, hydrogens last, from a machine-learned potential, ±0.4 kJ/mol)

**CC(=O)ONCc1ccc(F)cc1**

| conformer | shape | relative energy (kJ/mol) |
| --- | --- | --- |
| 1 | C1-C2-O4-N5 177°; C2-O4-N5-C6 -108°; O4-N5-C6-C7 56°; N5-C6-C7-C8 81°; hydrogen bond N5-H···O3 2.00 Å | 0.00 |
| 2 | C1-C2-O4-N5 -178°; C2-O4-N5-C6 -92°; O4-N5-C6-C7 172°; N5-C6-C7-C8 81°; hydrogen bond N5-H···O3 2.09 Å | 1.94 |
| 3 | C1-C2-O4-N5 -177°; C2-O4-N5-C6 91°; O4-N5-C6-C7 70°; N5-C6-C7-C8 47°; hydrogen bond N5-H···O3 2.08 Å | 3.37 |
| 4 | C1-C2-O4-N5 176°; C2-O4-N5-C6 -123°; O4-N5-C6-C7 73°; N5-C6-C7-C8 39° | 11.96 |
| 5 | C1-C2-O4-N5 3°; C2-O4-N5-C6 117°; O4-N5-C6-C7 -76°; N5-C6-C7-C8 90° | 14.87 |

**C=C[C@@H](CN)S/C=C/C(C)C**

| conformer | shape | relative energy (kJ/mol) |
| --- | --- | --- |
| 1 | C1-C2-C3-C4 -8°; C2-C3-C4-N5 -171°; C3-C4-N5-H18 -62°; C2-C3-S6-C7 -64°; C3-S6-C7-C8 -141° | 0.00 |
| 2 | C1-C2-C3-C4 126°; C2-C3-C4-N5 -174°; C3-C4-N5-H18 -57°; C2-C3-S6-C7 67°; C3-S6-C7-C8 144° | 1.60 |
| 3 | C1-C2-C3-C4 128°; C2-C3-C4-N5 -171°; C3-C4-N5-H18 -61°; C2-C3-S6-C7 68°; C3-S6-C7-C8 139° | 2.70 |
| 4 | C1-C2-C3-C4 120°; C2-C3-C4-N5 -64°; C3-C4-N5-H18 55°; C2-C3-S6-C7 63°; C3-S6-C7-C8 178° | 3.05 |
| 5 | C1-C2-C3-C4 119°; C2-C3-C4-N5 -66°; C3-C4-N5-H18 -179°; C2-C3-S6-C7 63°; C3-S6-C7-C8 -177° | 4.01 |

**CCCC(=O)/C=C/CBr**

| conformer | shape | relative energy (kJ/mol) |
| --- | --- | --- |
| 1 | C1-C2-C3-C4 -179°; C2-C3-C4-O5 -1°; C3-C4-C6-C7 2°; C6-C7-C8-Br9 117° | 0.00 |
| 2 | C1-C2-C3-C4 -71°; C2-C3-C4-O5 -9°; C3-C4-C6-C7 4°; C6-C7-C8-Br9 118° | 0.31 |
| 3 | C1-C2-C3-C4 72°; C2-C3-C4-O5 6°; C3-C4-C6-C7 2°; C6-C7-C8-Br9 117° | 0.35 |
| 4 | C1-C2-C3-C4 179°; C2-C3-C4-O5 1°; C3-C4-C6-C7 176°; C6-C7-C8-Br9 114° | 1.25 |
| 5 | C1-C2-C3-C4 71°; C2-C3-C4-O5 9°; C3-C4-C6-C7 177°; C6-C7-C8-Br9 115° | 1.30 |

**CCCC(=O)/C=C\CBr**

| conformer | shape | relative energy (kJ/mol) |
| --- | --- | --- |
| 1 | C1-C2-C3-C4 -72°; C2-C3-C4-O5 -11°; C3-C4-C6-C7 -164°; C6-C7-C8-Br9 123° | 0.00 |
| 2 | C1-C2-C3-C4 180°; C2-C3-C4-O5 0°; C3-C4-C6-C7 164°; C6-C7-C8-Br9 -127° | 0.06 |
| 3 | C1-C2-C3-C4 73°; C2-C3-C4-O5 8°; C3-C4-C6-C7 -161°; C6-C7-C8-Br9 125° | 0.34 |
| 4 | C1-C2-C3-C4 -60°; C2-C3-C4-O5 115°; C3-C4-C6-C7 154°; C6-C7-C8-Br9 -121° | 1.44 |

**COC(=O)CS(=O)(=O)C1(N)CCCCCCC1**

| conformer | shape | relative energy (kJ/mol) |
| --- | --- | --- |
| 1 | C1-O2-C3-O4 -3°; O2-C3-C5-S6 -104°; C3-C5-S6-O7 46°; C5-S6-C9-N10 78°; S6-C9-N10-H23 -71°; hydrogen bond N10-H···O4 2.18 Å | 0.00 |
| 2 | C1-O2-C3-O4 -3°; O2-C3-C5-S6 -102°; C3-C5-S6-O7 172°; C5-S6-C9-N10 75°; S6-C9-N10-H23 57°; hydrogen bond N10-H···O4 2.12 Å | 6.06 |
| 3 | C1-O2-C3-O4 3°; O2-C3-C5-S6 88°; C3-C5-S6-O7 178°; C5-S6-C9-N10 166°; S6-C9-N10-H23 -54° | 11.51 |
| 4 | C1-O2-C3-O4 3°; O2-C3-C5-S6 90°; C3-C5-S6-O7 -179°; C5-S6-C9-N10 166°; S6-C9-N10-H23 -54° | 11.57 |
| 5 | C1-O2-C3-O4 -3°; O2-C3-C5-S6 -90°; C3-C5-S6-O7 52°; C5-S6-C9-N10 -164°; S6-C9-N10-H23 -65° | 12.20 |

**C#CN(c1cn(C)nn1)[C@@H](N)c1ccccc1**

| conformer | shape | relative energy (kJ/mol) |
| --- | --- | --- |
| 1 | C2-N3-C4-C5 1°; C2-N3-C10-N11 132°; N3-C10-N11-H24 60°; N3-C10-C12-C13 -148°; hydrogen bond N11-H···N9 2.29 Å | 0.00 |
| 2 | C2-N3-C4-C5 -1°; C2-N3-C10-N11 134°; N3-C10-N11-H24 60°; N3-C10-C12-C13 34°; hydrogen bond N11-H···N9 2.28 Å | 2.09 |
| 3 | C2-N3-C4-C5 3°; C2-N3-C10-N11 -50°; N3-C10-N11-H24 -55°; N3-C10-C12-C13 -79° | 3.15 |
| 4 | C2-N3-C4-C5 6°; C2-N3-C10-N11 -54°; N3-C10-N11-H24 173°; N3-C10-C12-C13 -82° | 6.14 |